# Geometry, computed (isolated molecules, Å, at the energy minimum)

## C#Cc1nncc2nccc([C@H](C)c3ccccc3)c12, C17H13N3

33
C#Cc1nncc2nccc([C@H](C)c3ccccc3)c12
C -3.299 -0.794 1.866
C -2.779 -1.291 0.898
C -2.249 -1.965 -0.255
N -2.996 -3.000 -0.605
N -2.654 -3.776 -1.661
C -1.562 -3.496 -2.320
C -0.702 -2.410 -2.019
N 0.392 -2.259 -2.806
C 1.175 -1.247 -2.511
C 0.931 -0.346 -1.459
C -0.178 -0.472 -0.652
C -0.457 0.567 0.418
C -1.476 1.574 -0.121
C 0.819 1.205 0.930
C 1.637 0.465 1.788
C 2.827 0.990 2.273
C 3.222 2.274 1.906
C 2.415 3.021 1.060
C 1.221 2.490 0.575
C -1.045 -1.573 -0.939
H -3.748 -0.347 2.719
H -1.309 -4.139 -3.152
H 2.054 -1.120 -3.131
H 1.635 0.456 -1.285
H -0.910 0.059 1.266
H -1.704 2.326 0.633
H -1.098 2.074 -1.012
H -2.401 1.068 -0.389
H 1.334 -0.535 2.075
H 3.443 0.402 2.937
H 4.146 2.687 2.282
H 2.709 4.022 0.774
H 0.605 3.091 -0.079

Rotational constants (GHz): 0.669, 0.237, 0.198

## N#Cc1ccc([C@H](O)/C=C/C(N)=O)cc1, C11H10N2O2

25
N#Cc1ccc([C@H](O)/C=C/C(N)=O)cc1
N 3.334 -2.899 4.002
C 2.689 -2.191 3.351
C 1.889 -1.313 2.546
C 2.241 0.030 2.427
C 1.457 0.877 1.653
C 0.330 0.393 0.996
C -0.531 1.313 0.154
O -1.897 1.230 0.524
C -0.406 0.964 -1.295
C -1.424 0.610 -2.076
C -1.172 0.278 -3.505
N -2.289 -0.041 -4.211
O -0.063 0.282 -4.007
C -0.011 -0.955 1.114
C 0.759 -1.808 1.887
H 3.115 0.403 2.942
H 1.723 1.922 1.565
H -0.163 2.337 0.288
H -1.960 1.411 1.464
H 0.590 0.995 -1.721
H -2.432 0.571 -1.686
H -2.194 -0.239 -5.190
H -3.202 0.009 -3.804
H -0.885 -1.328 0.598
H 0.500 -2.852 1.984

Rotational constants (GHz): 1.338, 0.245, 0.230

## N#Cc1ccc([C@H](O)/C=C\C(N)=O)cc1, C11H10N2O2

25
N#Cc1ccc([C@H](O)/C=C\C(N)=O)cc1
N -0.671 -5.899 -1.880
C -0.456 -4.803 -1.570
C -0.196 -3.446 -1.184
C -1.200 -2.483 -1.314
C -0.942 -1.176 -0.937
C 0.306 -0.812 -0.430
C 0.544 0.619 -0.018
O 1.888 0.776 0.375
C -0.404 1.018 1.099
C -0.616 2.268 1.527
C 0.066 3.459 0.965
N -0.526 4.642 1.252
O 1.097 3.403 0.306
C 1.302 -1.775 -0.307
C 1.054 -3.090 -0.682
H -2.165 -2.765 -1.710
H -1.719 -0.428 -1.041
H 0.336 1.261 -0.882
H 2.008 1.735 0.430
H -0.942 0.217 1.592
H -1.317 2.438 2.335
H -0.127 5.479 0.867
H -1.412 4.689 1.716
H 2.267 -1.485 0.078
H 1.825 -3.841 -0.587

Rotational constants (GHz): 2.300, 0.232, 0.218

## CSCC(=N)OCCC(=O)O, C6H11NO3S

22
CSCC(=N)OCCC(=O)O
C -1.773 0.298 -3.471
S -0.212 1.148 -3.170
C 0.446 0.080 -1.888
C -0.243 0.203 -0.548
N -1.016 1.119 -0.141
O 0.103 -0.847 0.222
C -0.437 -0.868 1.549
C 0.348 0.041 2.467
C 1.745 -0.468 2.700
O 2.093 -1.617 2.632
O 2.589 0.528 3.037
H -2.283 0.843 -4.261
H -2.394 0.296 -2.578
H -1.590 -0.722 -3.802
H 0.415 -0.961 -2.209
H 1.496 0.345 -1.764
H -1.137 1.798 -0.889
H -1.480 -0.562 1.516
H -0.347 -1.903 1.866
H 0.375 1.056 2.079
H -0.141 0.083 3.442
H 3.443 0.111 3.209

Rotational constants (GHz): 2.306, 0.376, 0.365

## C=CCCO[SiH3], C4H10OSi

16
C=CCCO[SiH3]
C 2.762 0.648 -0.669
C 1.450 0.833 -0.532
C 0.723 0.749 0.773
C -0.349 -0.324 0.768
O -1.341 0.020 -0.190
Si -2.628 -0.952 -0.471
H 3.392 0.434 0.185
H 3.241 0.708 -1.635
H 0.845 1.046 -1.405
H 1.428 0.539 1.580
H 0.237 1.702 0.993
H -0.806 -0.403 1.759
H 0.094 -1.293 0.515
H -3.484 -0.246 -1.433
H -3.366 -1.209 0.785
H -2.197 -2.253 -1.022

Rotational constants (GHz): 8.499, 1.137, 1.068

## CCCC(=O)c1cccc(C(C)=O)c1, C12H14O2

28
CCCC(=O)c1cccc(C(C)=O)c1
C 2.319 4.193 -0.626
C 2.320 2.672 -0.655
C 0.970 2.104 -0.255
C 0.931 0.593 -0.265
O 1.908 -0.063 -0.565
C -0.350 -0.091 0.104
C -1.501 0.610 0.457
C -2.666 -0.077 0.791
C -2.685 -1.462 0.773
C -1.535 -2.177 0.421
C -1.598 -3.672 0.415
C -0.356 -4.440 0.045
O -2.630 -4.244 0.702
C -0.376 -1.487 0.089
H 3.288 4.594 -0.917
H 1.572 4.598 -1.310
H 2.090 4.567 0.372
H 3.086 2.280 0.014
H 2.579 2.312 -1.651
H 0.691 2.447 0.746
H 0.186 2.473 -0.923
H -1.499 1.690 0.474
H -3.555 0.473 1.064
H -3.577 -2.016 1.028
H 0.461 -4.194 0.723
H -0.032 -4.181 -0.963
H -0.572 -5.502 0.099
H 0.532 -2.002 -0.189

Rotational constants (GHz): 1.706, 0.305, 0.260